## Conformers (calculated, isolated molecules, atoms numbered as in the SMILES, hydrogens last, from a machine-learned potential, ±0.1 kcal/mol)

### C(=N/C1CCCCC1)/[C@@]12CCCC[C@@H]1CCCS2

conformer: shape, energy above the lowest (kcal/mol)
1: C1-N2-C3-C4 87°; N2-C1-C9-C10 -95°, 0.00
2: C1-N2-C3-C4 87°; N2-C1-C9-C10 30°, 0.28
3: C1-N2-C3-C4 -120°; N2-C1-C9-C10 64°, 0.52
4: C1-N2-C3-C4 86°; N2-C1-C9-C10 28°, 0.96

### C(=N/C1CCCCC1)/[C@@]12CCCC[C@H]1CCCS2

1: C1-N2-C3-C4 -122°; N2-C1-C9-C10 64°; N2 on C3 equatorial; C1 on C9 axial; S18 on C9 equatorial; C15 on C14 equatorial; C1 on C9 axial; C10 on C9 equatorial; C13 on C14 equatorial, 0.00
2: C1-N2-C3-C4 -154°; N2-C1-C9-C10 30°; N2 on C3 equatorial; C1 on C9 axial; S18 on C9 equatorial; C15 on C14 equatorial; C1 on C9 axial; C10 on C9 equatorial; C13 on C14 equatorial, 3.59
3: C1-N2-C3-C4 -119°; N2-C1-C9-C10 -126°; N2 on C3 equatorial; C1 on C9 axial; S18 on C9 equatorial; C15 on C14 equatorial; C1 on C9 axial; C10 on C9 equatorial; C13 on C14 equatorial, 5.77
4: C1-N2-C3-C4 117°; N2-C1-C9-C10 65°, 6.16
5: C1-N2-C3-C4 117°; N2-C1-C9-C10 61°, 6.82

### C(=N\C1CCCCC1)/[C@@]12CCCO[C@@H]1C[C@@H]1CCCCN[C@@H]12

1: C1-N2-C3-C4 119°; N2-C1-C9-C10 97°, 0.00
2: C1-N2-C3-C4 116°; N2-C1-C9-C10 -173°, 0.71
3: C1-N2-C3-C4 -120°; N2-C1-C9-C10 73°, 1.91
4: C1-N2-C3-C4 -47°; N2-C1-C9-C10 32°, 2.26

### C(=N\C1CCCCC1)/[C@@]12CCCO[C@@H]1C[C@H]1CCCCN[C@@H]12

1: C1-N2-C3-C4 -120°; N2-C1-C9-C10 29°; N2 on C3 equatorial; C1 on C9 axial; C22 on C9 equatorial; C15 on C14 axial, 0.00
2: C1-N2-C3-C4 -121°; N2-C1-C9-C10 -120°; N2 on C3 equatorial; C1 on C9 equatorial; C22 on C9 axial; C15 on C14 equatorial, 0.21
3: C1-N2-C3-C4 123°; N2-C1-C9-C10 7°; N2 on C3 equatorial; C1 on C9 axial; C22 on C9 equatorial; C15 on C14 axial, 0.79
4: C1-N2-C3-C4 -119°; N2-C1-C9-C10 -55°; N2 on C3 equatorial; C1 on C9 equatorial; C22 on C9 axial; C15 on C14 equatorial, 1.49
5: C1-N2-C3-C4 127°; N2-C1-C9-C10 -136°; N2 on C3 equatorial; C1 on C9 axial; C22 on C9 equatorial; C15 on C14 axial, 1.83

### C(=N/C1CCCCC1)/[C@@H]1CCNN1

1: C1-N2-C3-C4 116°; N2-C1-C9-C10 -78°; N2 on C3 axial, 0.00
2: C1-N2-C3-C4 104°; N2-C1-C9-C10 -98°; N2 on C3 axial, 0.28
3: C1-N2-C3-C4 143°; N2-C1-C9-C10 -90°; N2 on C3 axial, 0.98
4: C1-N2-C3-C4 -115°; N2-C1-C9-C10 -74°; N2 on C3 equatorial, 1.74
5: C1-N2-C3-C4 -131°; N2-C1-C9-C10 66°; N2 on C3 equatorial, 4.01

### C(=N\C1CCCCC1)/[C@@H]1CCNN1

1: C1-N2-C3-C4 -125°; N2-C1-C9-C10 115°; N2 on C3 axial, 0.00
2: C1-N2-C3-C4 -119°; N2-C1-C9-C10 -122°; N2 on C3 equatorial, 0.56
3: C1-N2-C3-C4 -118°; N2-C1-C9-C10 -18°; N2 on C3 equatorial, 2.50
4: C1-N2-C3-C4 -119°; N2-C1-C9-C10 -122°; N2 on C3 axial, 2.84
5: C1-N2-C3-C4 3°; N2-C1-C9-C10 -24°; N2 on C3 equatorial, 4.60